A relaxed molecule, computed positions (Å). Atoms in the order of the SMILES, hydrogens last

{"atoms": ["O", "C", "C", "Si", "C", "F", "F", "H", "H", "H", "H", "H", "H"],
 "positions": [[-1.148, -0.771, -1.57], [-0.828, -0.062, -0.645], [0.508, 0.586, -0.495], [1.81, -0.617, 0.16], [-1.85, 0.199, 0.462], [-2.216, 1.504, 0.417], [-1.283, -0.019, 1.673], [0.451, 1.447, 0.17], [0.842, 0.909, -1.481], [1.916, -1.755, -0.768], [1.435, -1.095, 1.5], [3.096, 0.1, 0.226], [-2.732, -0.427, 0.352]]}

Bonds of each atom but hydrogen, with their lengths:
O1: C2 1.209
C2: O1 1.209, C3 1.492, C5 1.529
C3: C2 1.492, Si4 1.890, H8 1.089, H9 1.090
Si4: C3 1.890, H10 1.472, H11 1.471, H12 1.474
C5: C2 1.529, F6 1.356, F7 1.355, H13 1.087
F6: C5 1.356
F7: C5 1.355

Double bond: O1=C2

SMILES: O=C(C[SiH3])C(F)F